Computed reaction energies (isolated molecules, 298.15 K, machine-learned potential, ±0.03 eV)

reaction,heat of reaction (eV)
O=C(C[N+](=O)[O-])OO[N+](=O)[O-] + C ⇌ CC(=O)OO[N+](=O)[O-] + C[N+](=O)[O-],-0.273
O=C(C[SiH3])OO[N+](=O)[O-] + C ⇌ CC[SiH3] + O=COO[N+](=O)[O-],0.581